## Binding of pairs of molecules (calculated, gas phase, best geometry found, against the relaxed molecules far apart, machine-learned potential, ±0.1 kcal/mol)

pair,binding energy (kcal/mol),closest contact
SCCl with ethane (CC),2.3,H···H 2.42 Å
O=CCC(F)F with methane (C),1.6,H···H 2.59 Å
CN(C=O)CCl with methanol (CO),6.7,O···H 1.91 Å
O=C=CC1CC1 with methanol (CO),3.6,H···O 2.57 Å
methanol (CO) with aniline (Nc1ccccc1),5.4,O···H 2.10 Å
CCCC#N with fluoromethane (CF),4.0,N···H 2.58 Å
acetamide (CC(N)=O) with hydrazine (NN),10.5,H···N 1.98 Å
CC(=O)NC=O with fluorobenzene (Fc1ccccc1),5.9,H···C 2.60 Å
CP(C)CN with furan (c1ccoc1),3.5,H···C 2.61 Å
C[P@@H]C(N)=O with benzene (c1ccccc1),4.4,H···C 2.55 Å
pyridinium (c1cc[nH+]cc1) with ethylene oxide (C1CO1),18.6,H···O 1.67 Å
CC(=S)Br with acetylene (C#C),2.3,H···C 3.04 Å